Distorted molecules, calculated positions (Å) and forces (eV/Å, ±0.009). Atoms in the order of the SMILES, hydrogens last

COCCC(=O)/C=C(/O)C(N)=O

Energy above the relaxed shape: 1.74 eV

{"atoms": ["C", "O", "C", "C", "C", "O", "C", "C", "O", "C", "N", "O", "H", "H", "H", "H", "H", "H", "H", "H", "H", "H", "H"],
 "positions": [[-0.01, 0.83, -4.41], [0.49, 0.04, -3.35], [-0.01, 0.49, -2.14], [0.56, -0.35, -1.06], [0.01, -0.12, 0.32], [-0.77, 0.69, 0.47], [0.72, -0.87, 1.45], [0.43, -0.97, 2.68], [1.2, -1.84, 3.45], [-0.52, -0.18, 3.6], [-1.34, 0.7, 3.19], [-0.52, -0.52, 4.8], [0.51, 0.46, -5.38], [0.17, 1.88, -4.3], [-1.12, 0.66, -4.37], [0.07, 1.59, -1.96], [-1.12, 0.28, -2.14], [0.44, -1.45, -1.31], [1.7, -0.2, -1.14], [1.41, -1.63, 1.07], [0.86, -1.69, 4.34], [-1.3, 0.8, 2.1], [-1.96, 1.16, 3.75]],
 "forces": [[-0.57, -2.19, -1.46], [1.09, 0.76, -0.31], [-2.77, 0.17, 0.29], [2.45, -1.89, -0.46], [7.41, -5.21, -0.1], [-6.72, 6.06, 1.5], [0.01, -0.27, -6.88], [0.13, -0.43, 6.14], [-0.97, 0.91, -1.27], [1.54, -3.53, 3.66], [0.09, 1.43, -7.29], [0.8, -0.11, -0.63], [-1.28, 0.61, 1.7], [0.37, 0.85, 0.33], [0.95, 0.34, -0.81], [0.41, -0.78, -0.25], [0.65, 0.44, -0.01], [0.04, 1.12, 0.11], [-1.39, -0.29, 0.78], [0.13, 0.39, 0.21], [-0.28, 0.05, 0.72], [-0.54, 0.53, 2.35], [-1.55, 1.03, 1.68]]}

Bond to hydrogen, length, relaxed length, force on H away from its neighbour:
C1–H13 1.16 1.08 -2.19
C1–H14 1.07 1.10 0.93
C1–H15 1.12 1.09 -1.02
C3–H16 1.12 1.10 -0.78
C3–H17 1.13 1.09 -0.72
C4–H18 1.13 1.09 -1.11
C4–H19 1.15 1.09 -1.47
C7–H20 1.09 1.08 -0.26
O9–H21 0.96 0.98 0.77
N11–H22 1.10 1.02 -2.31
N11–H23 0.95 1.01 2.49

C=C[C@H](OC/C=C\N)[N+](=O)[O-]

Energy above the relaxed shape: 7.05 eV

{"atoms": ["C", "C", "C", "O", "C", "C", "C", "N", "N", "O", "O", "H", "H", "H", "H", "H", "H", "H", "H", "H", "H"],
 "positions": [[2.03, -2.13, 0.13], [2.52, -0.93, 0.28], [1.56, 0.31, 0.44], [0.08, -0.28, 0.55], [-0.87, 0.69, 1.03], [-2.11, 0.19, 0.91], [-2.72, 0.18, -0.3], [-2.24, 0.48, -1.44], [1.55, 1.3, -0.63], [2.46, 1.96, -0.84], [0.84, 1.18, -1.64], [2.64, -2.82, 0.16], [1.06, -2.41, 0.46], [3.4, -0.45, 0.06], [1.76, 0.85, 1.09], [-0.63, 0.81, 2.04], [-0.78, 1.75, 0.39], [-2.83, -0.06, 1.71], [-4.02, -0.33, -0.33], [-1.29, 0.51, -1.45], [-2.81, -0.09, -2.25]],
 "forces": [[-4.59, 5.02, 1.41], [-3.33, 4.19, -0.96], [-7.22, -10.95, -8.54], [4.0, 1.34, -0.73], [4.66, 3.69, -1.06], [-6.85, -1.76, -0.71], [-6.41, -3.59, 4.71], [-4.29, -1.12, -6.86], [-2.8, -3.67, -6.12], [6.94, 4.6, 2.76], [-3.59, -1.48, 0.74], [6.19, -7.17, -0.61], [-1.03, 0.34, -0.35], [2.61, -0.46, -0.3], [3.12, 7.97, 11.95], [0.53, 1.02, 1.58], [0.24, -2.35, 1.55], [1.08, 0.13, -0.05], [4.13, 1.82, 0.12], [3.89, 0.09, -0.97], [2.74, 2.35, 2.45]]}

Bond to hydrogen, length, relaxed length, force on H away from its neighbour:
C1–H12 0.92 1.08 9.45
C1–H13 1.06 1.08 0.74
C2–H14 1.03 1.08 2.09
C3–H15 0.87 1.10 14.62
C5–H16 1.05 1.09 1.77
C5–H17 1.24 1.09 -2.79
C6–H18 1.10 1.08 -0.77
C7–H19 1.40 1.08 -4.51
N8–H20 0.95 1.00 3.90
N8–H21 1.14 1.01 -4.28

O=C(CCCl)SCCCO

Energy above the relaxed shape: 0.33 eV

{"atoms": ["O", "C", "C", "C", "Cl", "S", "C", "C", "C", "O", "H", "H", "H", "H", "H", "H", "H", "H", "H", "H", "H"],
 "positions": [[0.77, -0.91, 1.24], [0.9, -0.96, 0.03], [2.28, -1.05, -0.7], [2.5, 0.09, -1.61], [2.44, 1.62, -0.8], [-0.48, -0.95, -1.12], [-1.88, -0.79, 0.03], [-2.32, 0.59, 0.28], [-1.33, 1.44, 1.07], [-1.08, 0.92, 2.38], [3.03, -1.07, 0.07], [2.31, -2.0, -1.22], [1.76, 0.09, -2.44], [3.48, -0.02, -2.09], [-1.53, -1.35, 0.97], [-2.59, -1.42, -0.42], [-2.5, 1.07, -0.66], [-3.28, 0.53, 0.87], [-1.71, 2.43, 1.22], [-0.4, 1.52, 0.49], [-0.45, 0.19, 2.24]],
 "forces": [[0.36, -0.13, -1.41], [0.01, -0.02, 0.37], [-1.4, -0.27, 1.6], [0.04, -0.41, -2.41], [-0.04, 0.89, 0.52], [0.69, 0.11, 0.42], [1.99, -2.04, 1.34], [-1.22, 0.88, 1.72], [0.05, -0.58, 0.13], [0.3, -0.32, -0.55], [0.35, -0.04, 0.48], [-0.01, -0.34, -0.44], [0.4, 0.11, 0.64], [-0.11, 0.17, 0.16], [-0.52, 0.91, -1.12], [-1.08, -0.39, -0.38], [-0.34, 0.5, -0.7], [0.9, 0.2, -0.65], [-0.28, 0.4, -0.03], [0.18, 0.03, 0.1], [-0.27, 0.34, 0.23]]}

Bond to hydrogen, length, relaxed length, force on H away from its neighbour:
C3–H11 1.08 1.09 0.59
C3–H12 1.08 1.10 0.51
C4–H13 1.11 1.09 -0.74
C4–H14 1.10 1.08 -0.19
C7–H15 1.15 1.09 -1.52
C7–H16 1.05 1.08 1.13
C8–H17 1.07 1.09 0.90
C8–H18 1.13 1.09 -1.12
C9–H19 1.07 1.09 0.46
C9–H20 1.10 1.09 0.10
O10–H21 0.97 0.96 -0.46

CC(=O)NCC(=C=O)[N+](=O)[O-]

Energy above the relaxed shape: 0.16 eV

{"atoms": ["C", "C", "O", "N", "C", "C", "C", "O", "N", "O", "O", "H", "H", "H", "H", "H", "H"],
 "positions": [[-0.58, 0.8, -2.52], [0.22, 0.19, -1.4], [1.37, 0.51, -1.17], [-0.4, -0.75, -0.65], [0.29, -1.25, 0.52], [0.47, -0.22, 1.59], [1.53, 0.59, 1.68], [2.46, 1.25, 1.77], [-0.6, 0.1, 2.47], [-0.41, 0.99, 3.3], [-1.64, -0.53, 2.34], [-1.54, 0.3, -2.67], [0.0, 0.75, -3.44], [-0.76, 1.85, -2.29], [-1.4, -0.87, -0.71], [1.27, -1.62, 0.22], [-0.34, -2.16, 0.98]],
 "forces": [[-0.01, 0.02, -0.01], [0.04, 0.0, 0.01], [-0.01, -0.01, 0.0], [-0.08, -0.07, 0.04], [-1.25, -1.81, 0.93], [-0.07, -0.09, 0.0], [-0.01, -0.03, 0.0], [0.02, 0.01, 0.0], [-0.02, 0.0, 0.0], [0.01, 0.0, 0.0], [-0.01, 0.02, 0.01], [0.0, 0.0, 0.0], [-0.01, 0.0, 0.02], [0.0, -0.01, 0.0], [0.01, 0.0, 0.0], [-0.04, -0.06, 0.02], [1.43, 2.04, -1.02]]}

Bond to hydrogen, length, relaxed length, force on H away from its neighbour:
C1–H12 1.09 1.09 0.00
C1–H13 1.09 1.09 -0.02
C1–H14 1.09 1.09 -0.01
N4–H15 1.01 1.01 -0.01
C5–H16 1.09 1.09 -0.02
C5–H17 1.20 1.09 -2.69